Computed isomers (isolated molecules, 298.15 K)

**C12H9ClN2O2 (±0.03 eV)**

isomer                                    ΔH relative to the lowest isomer listed (eV)
N#Cc1ccc([C@@H]2C(=O)NC(=O)[C@H]2CCl)cc1  0.000
COC(=O)c1nccc(-c2ccc(Cl)cc2)n1            0.884
C=C(C(=O)Nc1ccno1)c1cccc(Cl)c1            2.391

**C12H11ClO2 (±0.011 eV)**

isomer                        ΔH relative to the lowest isomer listed (eV)
CC(=O)O/C=C\C=C\c1ccc(Cl)cc1  0.000
CC(=O)O/C=C/C=C/c1ccc(Cl)cc1  0.013
CC(=O)O/C=C\C=C/c1ccc(Cl)cc1  0.104
CC(=O)O/C=C/C=C\c1ccc(Cl)cc1  0.107

**C5H8OS2 (±0.008 eV)**

isomer               ΔH relative to the lowest isomer listed (eV)
CS/C=C\[C@@H](S)C=O  0.000
CS/C=C/[C@@H](S)C=O  0.061

**C12H15NO2 (±0.011 eV)**

isomer                              ΔH relative to the lowest isomer listed (eV)
NC(=O)[C@@H]1CO[C@H](Cc2ccccc2)C1   0.000
NC(=O)[C@@H]1CO[C@@H](Cc2ccccc2)C1  0.055